Computed bonds broken and formed (gas phase, 298.15 K, bond dissociation enthalpies in kJ/mol, machine-learned potential, ±3 kJ/mol):

O=S(=O)(c1ccncn1)C1CCC2CCCCCC21 + Cl -> O=S(=O)(c1ncncc1Cl)C1CCC2CCCCCC21 + [H][H]: ΔH 87.4 kJ/mol
  broken: C-H in O=S(=O)(c1ccncn1)C1CCC2CCCCCC21 488.4, Cl-H in Cl 431.1
  formed: C-Cl in O=S(=O)(c1ncncc1Cl)C1CCC2CCCCCC21 396.7, H-H in [H][H] 435.4